## Calculated enthalpies of isomers (gas phase, 298.15 K)

### C6H13NO (±0.8 kJ/mol)

{"isomer": "CN[C@@H]1C[C@H](OC)C1", "delta_h_relative_to_the_lowest_isomer_listed_kj_per_mol": 0.0}
{"isomer": "CN[C@@H]1C[C@@H](OC)C1", "delta_h_relative_to_the_lowest_isomer_listed_kj_per_mol": 2.4}

### C5H5FO3 (±1.7 kJ/mol)

{"isomer": "O=C1C[C@H](CF)C(=O)O1", "delta_h_relative_to_the_lowest_isomer_listed_kj_per_mol": 0.0}
{"isomer": "O=C[C@H]1C(=O)OC[C@@H]1F", "delta_h_relative_to_the_lowest_isomer_listed_kj_per_mol": 75.0}
{"isomer": "CC(=O)OCC(F)=C=O", "delta_h_relative_to_the_lowest_isomer_listed_kj_per_mol": 181.5}
{"isomer": "COC(=O)CC(F)=C=O", "delta_h_relative_to_the_lowest_isomer_listed_kj_per_mol": 200.3}

### C17H18N2O3S (±1.4 kJ/mol)

{"isomer": "O=C(O[C@]1(O)CC[C@@H]2CCc3nscc3[C@@H]2C1)c1ccccn1", "delta_h_relative_to_the_lowest_isomer_listed_kj_per_mol": 0.0}
{"isomer": "O=C(O[C@]1(O)CC[C@H]2CCc3nscc3[C@@H]2C1)c1ccccn1", "delta_h_relative_to_the_lowest_isomer_listed_kj_per_mol": 5.3}
{"isomer": "O=C(O[C@]1(O)CC[C@@H]2CCc3nscc3[C@H]2C1)c1ccccn1", "delta_h_relative_to_the_lowest_isomer_listed_kj_per_mol": 9.9}
{"isomer": "O=C(O[C@]1(O)CC[C@H]2CCc3nscc3[C@H]2C1)c1ccccn1", "delta_h_relative_to_the_lowest_isomer_listed_kj_per_mol": 14.8}

### C15H22N4OS (±1.3 kJ/mol)

{"isomer": "CN(C)[C@H]1N[C@H]2CCN[C@]2(NC(=O)c2ccccc2)CS1", "delta_h_relative_to_the_lowest_isomer_listed_kj_per_mol": 0.0}
{"isomer": "CN(C)[C@H]1N[C@H]2CCN[C@@]2(NC(=O)c2ccccc2)CS1", "delta_h_relative_to_the_lowest_isomer_listed_kj_per_mol": 3.0}
{"isomer": "CN(C)[C@H]1N[C@@H]2CCN[C@@]2(NC(=O)c2ccccc2)CS1", "delta_h_relative_to_the_lowest_isomer_listed_kj_per_mol": 11.9}
{"isomer": "CN(C)[C@H]1N[C@@H]2CCN[C@]2(NC(=O)c2ccccc2)CS1", "delta_h_relative_to_the_lowest_isomer_listed_kj_per_mol": 18.1}

### C10H8ClNO (±2 kJ/mol)

{"isomer": "CC(=O)c1c[nH]c2cc(Cl)ccc12", "delta_h_relative_to_the_lowest_isomer_listed_kj_per_mol": 0.0}
{"isomer": "CC(=O)c1ccc2c(Cl)c[nH]c2c1", "delta_h_relative_to_the_lowest_isomer_listed_kj_per_mol": 15.4}
{"isomer": "OCc1ccc2ccc(Cl)cc2n1", "delta_h_relative_to_the_lowest_isomer_listed_kj_per_mol": 17.0}
{"isomer": "COc1ccc2ccc(Cl)nc2c1", "delta_h_relative_to_the_lowest_isomer_listed_kj_per_mol": 46.1}
{"isomer": "Nc1ccc(-c2ccc(Cl)cc2)o1", "delta_h_relative_to_the_lowest_isomer_listed_kj_per_mol": 68.5}

### C6H11BO3S (±0.9 kJ/mol)

{"isomer": "C[S@](=O)C1=CCC[C@@H]1B(O)O", "delta_h_relative_to_the_lowest_isomer_listed_kj_per_mol": 0.0}
{"isomer": "C[S@](=O)C1=CCC[C@H]1B(O)O", "delta_h_relative_to_the_lowest_isomer_listed_kj_per_mol": 6.3}

### C8H8F2N6O2S (±1.2 kJ/mol)

{"isomer": "N#C[C@H](O)[C@@](C#N)(Oc1nsc(C(F)F)n1)C(N)N", "delta_h_relative_to_the_lowest_isomer_listed_kj_per_mol": 0.0}
{"isomer": "N#C[C@H](O)[C@](C#N)(Oc1nsc(C(F)F)n1)C(N)N", "delta_h_relative_to_the_lowest_isomer_listed_kj_per_mol": 5.5}

### C4H8F3O3P (±2 kJ/mol)

{"isomer": "C[C@H](CC(F)(F)F)P(=O)(O)O", "delta_h_relative_to_the_lowest_isomer_listed_kj_per_mol": 0.0}
{"isomer": "CO[P@](C)(=O)OCC(F)(F)F", "delta_h_relative_to_the_lowest_isomer_listed_kj_per_mol": 95.2}
{"isomer": "COP(=O)(CC(F)(F)F)OC", "delta_h_relative_to_the_lowest_isomer_listed_kj_per_mol": 114.9}
{"isomer": "COP(OC)OCC(F)(F)F", "delta_h_relative_to_the_lowest_isomer_listed_kj_per_mol": 248.5}